# Computed isomers (isolated molecules, 298.15 K)

## C12H14O3 (±0.03 eV)

{"isomer": "CC(=O)O[C@@H]1C[C@@H](c2ccccc2)CO1", "relative_enthalpy_ev": 0.000}
{"isomer": "CC(=O)O[C@@H]1CO[C@H](c2ccccc2)C1", "relative_enthalpy_ev": 0.167}
{"isomer": "COC(=O)[C@@H]1CO[C@H](c2ccccc2)C1", "relative_enthalpy_ev": 0.367}
{"isomer": "COC(=O)[C@@H]1C[C@H](c2ccccc2)CO1", "relative_enthalpy_ev": 0.462}

## C9H10O2S (±0.02 eV)

{"isomer": "O=C(O)[C@@H](CS)c1ccccc1", "relative_enthalpy_ev": 0.000}
{"isomer": "CC(=O)C[C@@H](C=O)c1cccs1", "relative_enthalpy_ev": 1.055}
{"isomer": "CC(=O)[C@@H](C=O)Cc1cccs1", "relative_enthalpy_ev": 1.152}
{"isomer": "O=CCC(CC=O)c1cccs1", "relative_enthalpy_ev": 1.437}
{"isomer": "O=C[C@@H](Cc1cccs1)[C@@H]1CO1", "relative_enthalpy_ev": 2.386}

## C12H13NO2 (±0.011 eV)

{"isomer": "Nc1ccc(/C=C/C=C/CC(=O)O)cc1", "relative_enthalpy_ev": 0.000}
{"isomer": "Nc1ccc(/C=C/C=C\\CC(=O)O)cc1", "relative_enthalpy_ev": 0.049}
{"isomer": "Nc1ccc(/C=C\\C=C\\CC(=O)O)cc1", "relative_enthalpy_ev": 0.109}
{"isomer": "Nc1ccc(/C=C\\C=C/CC(=O)O)cc1", "relative_enthalpy_ev": 0.153}

## C12H11F3O2 (±0.012 eV)

{"isomer": "C=CO[C@@H](/C=C/OC(F)(F)F)c1ccccc1", "relative_enthalpy_ev": 0.000}
{"isomer": "C=CO[C@@H](/C=C\\OC(F)(F)F)c1ccccc1", "relative_enthalpy_ev": 0.004}

## C8H13FO (±0.009 eV)

{"isomer": "CC[C@@H]1C[C@@H](F)CCC1=O", "relative_enthalpy_ev": 0.000}
{"isomer": "CC[C@@H]1C[C@H](F)CCC1=O", "relative_enthalpy_ev": 0.039}

## C7H12O3 (±0.009 eV)

{"isomer": "CC(=O)O[C@@H]1CO[C@@H](C)C1", "relative_enthalpy_ev": 0.000}
{"isomer": "CC(=O)O[C@@H]1CO[C@H](C)C1", "relative_enthalpy_ev": 0.018}

## C12H16O3 (±0.011 eV)

{"isomer": "CO[C@@](O)(Cc1ccc(C)cc1)[C@@H]1CO1", "relative_enthalpy_ev": 0.000}
{"isomer": "CO[C@@](O)(Cc1ccc(C)cc1)[C@H]1CO1", "relative_enthalpy_ev": 0.060}

## C9H10O2 (±0.009 eV)

{"isomer": "C[C@@H]1O[C@H]1Oc1ccccc1", "relative_enthalpy_ev": 0.000}
{"isomer": "C[C@@H]1O[C@@H]1Oc1ccccc1", "relative_enthalpy_ev": 0.005}